Computed conformers (gas phase, atoms numbered as in the SMILES, hydrogens last, ±0.1 kcal/mol)

C[S@](=O)C[C@@H](O)[C@@H]1CO1

conformer	shape	energy above the lowest (kcal/mol)
1	C1-S2-C4-C5 77°; S2-C4-C5-O6 70°; C4-C5-O6-H16 -57°; C4-C5-C7-C8 141°; hydrogen bond O6-H···O3 1.91 Å	0.00
2	C1-S2-C4-C5 164°; S2-C4-C5-O6 -68°; C4-C5-O6-H16 45°; C4-C5-C7-C8 135°; hydrogen bond O6-H···O3 1.91 Å	0.73
3	C1-S2-C4-C5 178°; S2-C4-C5-O6 166°; C4-C5-O6-H16 161°; C4-C5-C7-C8 -85°; hydrogen bond O6-H···O9 2.12 Å	1.66
4	C1-S2-C4-C5 174°; S2-C4-C5-O6 70°; C4-C5-O6-H16 173°; C4-C5-C7-C8 -90°	1.95

C[S@](=O)CC(O)O

conformer	shape	energy above the lowest (kcal/mol)
1	C1-S2-C4-C5 164°; S2-C4-C5-O6 -67°; C4-C5-O6-H14 45°; C4-C5-O7-H15 -167°; hydrogen bond O6-H···O3 1.88 Å	0.00
2	C1-S2-C4-C5 78°; S2-C4-C5-O6 56°; C4-C5-O6-H14 -47°; C4-C5-O7-H15 172°; hydrogen bond O6-H···O3 1.82 Å	0.31
3	C1-S2-C4-C5 163°; S2-C4-C5-O6 -71°; C4-C5-O6-H14 50°; C4-C5-O7-H15 161°; hydrogen bond O6-H···O3 1.91 Å	1.97
4	C1-S2-C4-C5 76°; S2-C4-C5-O6 68°; C4-C5-O6-H14 -57°; C4-C5-O7-H15 -161°; hydrogen bond O6-H···O3 1.88 Å	2.29
5	C1-S2-C4-C5 97°; S2-C4-C5-O6 -171°; C4-C5-O6-H14 177°; C4-C5-O7-H15 74°; hydrogen bond O7-H···O3 1.98 Å	2.93

C[S@](=O)C[C@H](O)Oc1ccccc1

conformer	shape	energy above the lowest (kcal/mol)
1	C1-S2-C4-C5 74°; S2-C4-C5-O6 55°; C4-C5-O6-H20 -43°; C4-C5-O7-C8 -162°; C5-O7-C8-C9 -14°; hydrogen bond O6-H···O3 1.81 Å	0.00
2	C1-S2-C4-C5 165°; S2-C4-C5-O6 -70°; C4-C5-O6-H20 45°; C4-C5-O7-C8 -163°; C5-O7-C8-C9 -14°; hydrogen bond O6-H···O3 1.89 Å	1.96
3	C1-S2-C4-C5 74°; S2-C4-C5-O6 56°; C4-C5-O6-H20 -45°; C4-C5-O7-C8 -76°; C5-O7-C8-C9 -2°; hydrogen bond O6-H···O3 1.82 Å	2.53

C[S@](=O)C[C@@H](O)Oc1ccccc1

conformer	shape	energy above the lowest (kcal/mol)
1	C1-S2-C4-C5 165°; S2-C4-C5-O6 -68°; C4-C5-O6-H20 46°; C4-C5-O7-C8 165°; C5-O7-C8-C9 -169°; hydrogen bond O6-H···O3 1.88 Å	0.00
2	C1-S2-C4-C5 72°; S2-C4-C5-O6 64°; C4-C5-O6-H20 -50°; C4-C5-O7-C8 162°; C5-O7-C8-C9 -164°; hydrogen bond O6-H···O3 1.84 Å	2.40
3	C1-S2-C4-C5 166°; S2-C4-C5-O6 -68°; C4-C5-O6-H20 46°; C4-C5-O7-C8 70°; C5-O7-C8-C9 -166°; hydrogen bond O6-H···O3 1.89 Å	2.92
4	C1-S2-C4-C5 65°; S2-C4-C5-O6 151°; C4-C5-O6-H20 62°; C4-C5-O7-C8 161°; C5-O7-C8-C9 12°	3.87